Computed acidities (isolated molecules, 298.15 K, machine-learned potential, ±0.02 eV)

**CC(=O)CNC(=O)C(N)F**

ion formed	atom	deprotonation enthalpy (eV)
CC(=O)C[N-]C(=O)C(N)F	N	14.911
CC(=O)[CH-]NC(=O)C(N)F	C	15.168
[CH2-]C(=O)CNC(=O)C(N)F	C	15.320
CC(=O)CNC(=O)[C-](N)F	C	16.121

**COC(=O)c1c[nH]c(NC(C)=O)n1**

ion formed	atom	deprotonation enthalpy (eV)
COC(=O)c1c[n-]c(NC(C)=O)n1	N	14.421
COC(=O)c1c[nH]c([N-]C(C)=O)n1	N	14.589
[CH2-]C(=O)Nc1nc(C(=O)OC)c[nH]1	C	15.372